## Conformers (calculated, isolated molecules, atoms numbered as in the SMILES, hydrogens last, ±0.4 kJ/mol)

### CP(C)[C@H]1CC[C@H](c2ccc(N)cc2)C1

{"conformer": "1", "shape": "C1-P2-C4-C5 66°; C6-C7-C8-C9 -59°; C10-C11-N12-H30 -28°", "energy_above_the_lowest_kj_per_mol": 0.00}
{"conformer": "2", "shape": "C1-P2-C4-C5 167°; C6-C7-C8-C9 -58°; C10-C11-N12-H30 28°", "energy_above_the_lowest_kj_per_mol": 0.03}
{"conformer": "3", "shape": "C1-P2-C4-C5 66°; C6-C7-C8-C9 -7°; C10-C11-N12-H30 155°", "energy_above_the_lowest_kj_per_mol": 2.50}
{"conformer": "4", "shape": "C1-P2-C4-C5 -76°; C6-C7-C8-C9 -56°; C10-C11-N12-H30 28°", "energy_above_the_lowest_kj_per_mol": 4.00}
{"conformer": "5", "shape": "C1-P2-C4-C5 -56°; C6-C7-C8-C9 -60°; C10-C11-N12-H30 27°", "energy_above_the_lowest_kj_per_mol": 5.31}

### CP(C)c1ccccc1[P@](C)[C@H](F)C(F)(F)F

{"conformer": "1", "shape": "C1-P2-C4-C5 -61°; C8-C9-P10-C11 -8°; C9-P10-C12-F13 155°; P10-C12-C14-F15 -70°", "energy_above_the_lowest_kj_per_mol": 0.00}
{"conformer": "2", "shape": "C1-P2-C4-C5 43°; C8-C9-P10-C11 19°; C9-P10-C12-F13 45°; P10-C12-C14-F15 62°", "energy_above_the_lowest_kj_per_mol": 1.68}
{"conformer": "3", "shape": "C1-P2-C4-C5 98°; C8-C9-P10-C11 87°; C9-P10-C12-F13 -62°; P10-C12-C14-F15 -64°", "energy_above_the_lowest_kj_per_mol": 3.82}
{"conformer": "4", "shape": "C1-P2-C4-C5 129°; C8-C9-P10-C11 45°; C9-P10-C12-F13 50°; P10-C12-C14-F15 60°", "energy_above_the_lowest_kj_per_mol": 10.91}